**Binding of pairs of molecules, calculated (isolated molecules, best geometry found, against the relaxed molecules far apart, machine-learned potential, ±0.4 kJ/mol)**

pair: interaction energy (kJ/mol)
pyridine, c1ccncc1 with hydroxylamine, NO: -34.8
C[P@@H]C1CC1 with trimethylamine, CN(C)C: -15.8
CN=C=O with pyrrole, c1cc[nH]c1: -26.4
NCS(=O)(=O)O with acetic acid, CC(=O)O: -43.5
Oc1cnco1 with phenol, Oc1ccccc1: -36.6
dimethyl sulfoxide, CS(C)=O with glyoxal, O=CC=O: -34.2
O=C(CO)NO with methane, C: -7.5
NC/C=C/C=O with trimethylamine, CN(C)C: -22.6